**Calculated geometry (isolated molecules, Å, at the energy minimum)**

25
C7H12FN3O2
H -1.9083 -0.9122 2.1434
C 0.3309 1.7317 2.0019
H 0.1742 -1.1790 0.1416
N 2.0895 -1.9485 -1.6982
H 1.1455 0.2424 -0.2027
H 0.0948 0.4190 -2.4663
H -1.5817 2.4035 -0.3087
H 0.2477 2.0364 3.0439
C 0.0568 -0.5105 -1.8996
H -0.9046 -0.9744 -2.1204
C -0.9065 0.9388 1.5959
C -0.9268 0.6449 0.0972
H 0.4607 2.6236 1.3925
H -0.1531 -0.9449 2.3593
H -1.1570 -0.0508 3.4882
H 1.2298 1.1220 1.9105
C 0.1918 -0.2404 -0.4077
N 2.3082 -2.5933 -3.7699
C 1.1319 -1.4075 -2.3869
O -0.9201 1.8035 -0.6637
N 2.7964 -2.6841 -2.6272
H -1.7941 1.5593 1.7668
O 1.1727 -1.7369 -3.6707
C -1.0443 -0.3227 2.4398
F -2.1344 -0.0199 -0.1591
SMILES: CC(C)[C@](O)(F)CCc1nnno1